Conformers of COC(=O)c1n[nH]c(CO[C@@H]2CC[C@@]3([N+](=O)[O-])OCC[C@H]23)n1, computed (gas phase, atoms numbered as in the SMILES, hydrogens last, ±0.1 kcal/mol):

conformer: shape | energy above the lowest (kcal/mol)
- 1: C1-O2-C3-O4 0°; O2-C3-C5-N6 0°; N7-C8-C9-O10 -35°; C8-C9-O10-C11 161°; C9-O10-C11-C12 -76°; hydrogen bond N7-H···O16 2.03 Å | 0.00
- 2: C1-O2-C3-O4 0°; O2-C3-C5-N6 -1°; N7-C8-C9-O10 35°; C8-C9-O10-C11 -163°; C9-O10-C11-C12 -162°; hydrogen bond N7-H···O17 2.07 Å | 0.71
- 3: C1-O2-C3-O4 0°; O2-C3-C5-N6 1°; N7-C8-C9-O10 33°; C8-C9-O10-C11 91°; C9-O10-C11-C12 -81°; hydrogen bond N7-H···O17 2.02 Å | 1.02
- 4: C1-O2-C3-O4 0°; O2-C3-C5-N6 -178°; N7-C8-C9-O10 36°; C8-C9-O10-C11 89°; C9-O10-C11-C12 -81°; hydrogen bond N7-H···O16 2.04 Å | 1.34